Geometry (calculated, isolated molecules, Å, at the energy minimum)

**CC(=O)C/C=C\C(=O)OC[N+](=O)[O-], C7H9NO5**

Rotational constants (GHz): 2.072, 0.299, 0.280

22
CC(=O)C/C=C\C(=O)OC[N+](=O)[O-]
H -2.562 0.760 -0.159
C 0.972 -0.174 -2.967
O -1.868 0.185 2.111
C -1.566 0.348 -0.193
H 0.555 -1.306 -1.217
H -2.218 -0.114 4.068
C -0.898 0.261 -1.350
N -0.418 0.922 3.865
H 2.625 -0.583 -4.253
H 1.195 0.255 -0.878
O 0.067 -0.615 1.275
O 0.241 0.153 -3.874
O 0.003 0.724 4.991
C 2.419 -0.521 -3.190
O -0.139 1.851 3.137
C -0.996 -0.085 1.086
H -1.387 0.601 -2.253
C 0.489 -0.261 -1.532
C -1.390 -0.128 3.371
H 2.668 -1.461 -2.699
H -0.837 -1.061 3.402
H 3.045 0.251 -2.741

**NS(=O)(=O)[C@@H]1CCCS[C@@H]1/C=N/O, C6H12N2O3S2**

Rotational constants (GHz): 0.745, 0.584, 0.400

25
NS(=O)(=O)[C@@H]1CCCS[C@@H]1/C=N/O
H -0.398 0.276 -1.904
C 2.640 0.439 -0.373
C -0.034 1.046 0.056
O -1.714 -1.646 0.672
O -2.260 -1.609 -1.752
H -3.725 0.183 -0.882
C -0.284 -0.129 -0.898
N -0.987 1.249 2.219
N -2.869 0.337 -0.369
H 0.499 -2.010 -1.559
H 2.100 -0.263 -2.325
H 2.884 -1.471 -1.310
H -3.011 0.574 0.604
O -0.879 0.845 3.554
C 2.157 -0.656 -1.308
S 1.534 1.869 -0.361
C 0.800 -1.207 -0.886
H 2.760 0.058 0.643
H 0.629 0.011 1.951
H -1.585 1.335 3.982
H -0.790 1.808 -0.125
C -0.085 0.700 1.508
H 3.603 0.836 -0.690
H 0.866 -1.641 0.114
S -1.849 -0.935 -0.561

**NS(=O)(=O)[C@@H]1CCCS[C@@H]1/C=N\O, C6H12N2O3S2**

Rotational constants (GHz): 0.848, 0.587, 0.419

25
NS(=O)(=O)[C@@H]1CCCS[C@@H]1/C=N\O
H -0.628 2.430 0.539
H 2.419 -3.289 0.662
C -2.241 1.278 -0.305
S -1.521 -1.118 -1.507
H -2.997 1.804 0.280
H 0.794 -1.215 -1.195
H -0.903 -1.538 1.362
O 1.734 0.535 1.732
N 2.827 0.211 -0.522
S 1.776 1.061 0.404
C -2.683 -0.163 -0.501
C -0.046 -1.628 0.708
H -2.178 1.770 -1.278
H -3.626 -0.216 -1.043
C 0.004 -0.824 -0.558
C 0.212 0.686 -0.377
O 2.064 2.443 0.177
H 3.007 -0.714 -0.148
H 0.296 1.128 -1.371
H -2.831 -0.658 0.460
O 1.924 -2.571 0.259
H -0.963 0.944 1.408
N 0.801 -2.491 1.111
H 3.657 0.755 -0.707
C -0.897 1.382 0.410

**CC[C@@H](Cl)c1ncnc2c1S[C@@H](OC(=O)c1ncno1)C2, C12H11ClN4O3S**

Rotational constants (GHz): 0.420, 0.160, 0.153

32
CC[C@@H](Cl)c1ncnc2c1S[C@@H](OC(=O)c1ncno1)C2
O -2.286 0.220 2.842
H 0.244 -4.576 3.442
N 1.807 1.255 -2.502
H 0.601 -1.443 -2.017
C -1.237 -0.342 2.701
C 1.163 2.085 1.556
C 1.480 1.783 0.123
Cl -1.781 2.234 -2.963
H -0.673 -2.500 -2.620
C 0.351 1.561 -0.665
H -1.655 -0.375 -1.717
H -0.799 2.120 2.560
C -1.183 -0.406 -2.700
H -1.977 -0.549 -3.432
N -1.605 -3.716 3.832
H 0.315 -1.572 -3.749
O -2.048 -2.418 3.602
H 1.184 3.166 1.704
C -1.019 -1.773 3.053
S -1.154 1.684 0.234
C 2.809 1.494 -1.661
O -0.114 0.199 2.224
H -0.097 0.958 -3.978
N 2.716 1.757 -0.354
N 0.045 -2.493 2.896
C -0.244 1.572 1.805
C -0.533 0.942 -2.983
C -0.174 -1.545 -2.776
H 3.805 1.469 -2.079
H 1.874 1.625 2.237
C 0.561 1.284 -2.011
C -0.376 -3.698 3.398

**CC[C@@H](Cl)c1ncnc2c1S[C@H](OC(=O)c1ncno1)C2, C12H11ClN4O3S**

Rotational constants (GHz): 0.437, 0.142, 0.137

32
CC[C@@H](Cl)c1ncnc2c1S[C@H](OC(=O)c1ncno1)C2
C 0.513 -0.559 -3.869
N 0.411 -2.450 -1.755
C -0.588 -0.495 -2.831
C 0.576 -3.217 -0.683
N 1.376 4.381 3.706
H 2.172 -0.512 -2.472
H 3.121 3.295 3.996
C -1.796 -0.107 1.782
H 1.205 -4.088 -0.806
C -0.964 -1.086 -0.407
Cl -2.163 -0.989 -3.559
C -0.946 1.954 2.474
O 0.134 3.961 3.239
H -0.803 -1.736 2.799
C -0.368 -1.369 -1.628
H 0.174 -0.010 -4.747
N 0.055 -3.028 0.535
C 1.810 0.040 -3.338
C 0.259 2.657 2.994
H 1.672 1.082 -3.048
C -0.711 -1.954 0.653
H -0.745 0.531 -2.499
O -0.695 0.652 2.311
H 2.583 0.006 -4.103
S -2.031 0.240 0.010
C 2.092 3.291 3.685
O -1.986 2.504 2.244
N 1.433 2.172 3.244
C -1.419 -1.573 1.918
H 0.661 -1.597 -4.158
H -2.326 -2.173 2.010
H -2.704 0.176 2.305

**Nc1ccc([C@@H](CCO)C(=O)O)cc1, C10H13NO3**

Rotational constants (GHz): 1.517, 0.356, 0.340

27
Nc1ccc([C@@H](CCO)C(=O)O)cc1
C 0.269 -0.482 1.060
H -1.708 2.539 -4.004
C -2.407 0.795 -1.336
H -2.392 -0.183 0.565
C 1.085 -1.712 0.667
N -2.264 1.860 -3.512
C -0.255 1.286 -2.278
H -3.197 2.201 -3.354
O 0.447 1.316 2.590
O 2.120 -1.834 2.890
C -1.647 1.335 -2.373
H 2.113 -3.395 1.521
H -0.506 -0.762 1.774
C 1.141 0.558 1.726
H 1.974 -1.387 0.123
H -3.488 0.823 -1.392
H 0.493 -2.321 -0.018
O 2.309 0.751 1.487
H 0.349 1.701 -3.075
C 0.358 0.711 -1.175
H 1.063 1.979 2.927
H 0.592 -2.999 2.319
H 2.813 -1.299 2.492
H 1.439 0.698 -1.115
C -0.398 0.167 -0.136
C 1.481 -2.568 1.858
C -1.785 0.223 -0.233